**Calculated reaction enthalpies from bond strengths (gas phase, 298.15 K, bond dissociation enthalpies in kJ/mol, from a machine-learned potential, ±2 kJ/mol)**

NCCC(N)C[N+](=O)[O-] + methane, C -> CC[N+](=O)[O-] + NCCCN; broken C-C in NCCC(N)C[N+](=O)[O-] 357, C-H in methane, C 438; formed C-C in CC[N+](=O)[O-] 381, C-H in NCCCN 386; ΔH 795 - 767 = 28 kJ/mol

C#CCC(O)CBr + ammonia, N -> NC(O)CBr + propyne, C#CC; broken C-C in C#CCC(O)CBr 306, N-H in ammonia, N 449; formed C-N in NC(O)CBr 359, C-H in propyne, C#CC 383; ΔH 755 - 742 = 13 kJ/mol

C#CCC(O)CC + chlorine, ClCl -> chloromethylacetylene, C#CCCl + CCC(O)Cl; broken C-C in C#CCC(O)CC 324, Cl-Cl in chlorine, ClCl 242; formed C-Cl in chloromethylacetylene, C#CCCl 291, C-Cl in CCC(O)Cl 356; ΔH 566 - 647 = -81 kJ/mol